Calculated proton affinities of O=CC1CCCC1C(F)(F)F (gas phase, 298.15 K, from a machine-learned potential, ±0.02 eV)

ion formed,atom,proton affinity (eV)
[OH+]=CC1CCCC1C(F)(F)F,O,8.072